Calculated electron affinities of radicals (gas phase, 298.15 K, ±0.5 kcal/mol):

radical,anion,electron affinity (kcal/mol)
C=CCO[CH]C(N)=O,C=CCO[CH-]C(N)=O,27.6
C=CCOCC([NH])=O,C=CCOCC([NH-])=O,71.9